Calculated proton affinities (gas phase, 298.15 K, machine-learned potential, ±0.02 eV)

CC(N)(O)c1ccncc1:

ion formed: atom; proton affinity (eV)
CC(N)(O)c1cc[nH+]cc1: N; 9.934
CC([NH3+])(O)c1ccncc1: N; 9.247

CCC(N)(O)C1CC1:

CCC([NH3+])(O)C1CC1: N; 9.616

CCC(N)(O)CCC#N:

CCC([NH3+])(O)CCC#N: N; 9.519
CCC(N)(O)CCC#[NH+]: N; 8.628

CCC(N)(O)CCCO:

CCC([NH3+])(O)CCCO: N; 9.852

CCCC(N)(O)c1ccccc1:

CCCC([NH3+])(O)c1ccccc1: N; 9.590

CN(C)CC(N)(O)C(C)(C)C:

C[NH+](C)CC(N)(O)C(C)(C)C: N; 10.307
CN(C)CC([NH3+])(O)C(C)(C)C: N; 9.972

COC(=O)C(N)(O)CN:

COC(=O)C(N)(O)C[NH3+]: N; 9.815
COC(=O)C([NH3+])(O)CN: N; 9.652

COC(=O)CC(N)(O)CF:

COC(=O)CC([NH3+])(O)CF: N; 9.592

COC(=O)CC(N)(O)S:

COC(=O)CC([NH3+])(O)S: N; 9.468

COC(N)(O)CCC#N:

COC([NH3+])(O)CCC#N: N; 9.356
COC(N)(O)CCC#[NH+]: N; 8.620

COCC(C)(N)O:

COCC(C)([NH3+])O: N; 9.631

COCC(N)(O)Cc1ccco1:

COCC([NH3+])(O)Cc1ccco1: N; 9.926